Dissociation curves, computed (isolated molecules, molecules kept rigid in the shapes that they have in contact, zero with the same shapes far apart, machine-learned potential, ±0.1 kcal/mol)

N[C@@H]1C=CCC1 and CN (methylamine), H···N:

distance (Å): energy (kcal/mol)
1.87: -1.7
2.07: -3.7
2.27: -4.2
2.47: -4.0
2.67: -3.5
2.97: -2.7
3.27: -2.0
3.77: -1.2
4.27: -0.7
5.27: -0.3
6.27: -0.2
8.27: -0.1

c1cn[nH]c1 and CCl (chloromethane), H···Cl:

2.08: -2.1
2.28: -5.2
2.48: -5.8
2.68: -5.5
2.88: -4.8
3.18: -3.6
3.48: -2.7
3.98: -1.7
4.48: -1.1
5.48: -0.5
6.48: -0.3
8.48: -0.1

C=C(C)N(C)C and CCO (ethanol), C···H:

1.92: -2.5
2.12: -5.1
2.32: -5.7
2.52: -5.4
2.72: -4.7
3.02: -3.6
3.32: -2.7
3.82: -1.6
4.32: -1.0
5.32: -0.4
6.32: -0.2
8.32: -0.1